Computed electron affinities of radicals (gas phase, 298.15 K, from a machine-learned potential, ±0.5 kcal/mol)

| radical | anion | electron affinity (kcal/mol) |
| --- | --- | --- |
| CNC(=O)[C](N)C(C)=O | CNC(=O)[C-](N)C(C)=O | 47.1 |
| [CH2]C(=O)C(N)C(=O)NC | [CH2-]C(=O)C(N)C(=O)NC | 55.0 |
| C[N]C(=O)C(N)C(C)=O | C[N-]C(=O)C(N)C(C)=O | 73.3 |